# Heats of reaction (calculated, gas phase, 298.15 K, from a machine-learned potential, ±3 kJ/mol)

| reaction | type | ΔH (kJ/mol) |
| --- | --- | --- |
| CC(=O)OC1CCC(c2ccccc2)C1=O + water (O) -> acetic acid (CC(=O)O) + O=C1C(O)CCC1c1ccccc1 | hydrolysis of the C(=O)-O bond | 5.1 |
| C=CC1CCN(C(=O)O)C1 + hydrogen bromide (Br) -> O=C(O)N1CCC(CCBr)C1 | addition of hydrogen bromide to the C=C bond | -70.8 |
| COC(C)(O)c1ccco1 + methane (C) -> ethane (CC) + COC(O)c1ccco1 | exchange of groups with methane | 36.4 |
| C[SiH2]S(C)=O + chlorine (ClCl) -> C[SiH2]S(=O)CCl + hydrogen chloride (Cl) | chlorination of a saturated carbon | -106.6 |